Calculated electron affinities of radicals (gas phase, 298.15 K, from a machine-learned potential, ±2 kJ/mol):

radical: anion | electron affinity (kJ/mol)
- N[CH]C(=O)NCc1ccco1: N[CH-]C(=O)NCc1ccco1 | 92.9
- NC[C](N)C(=O)NCc1ccccc1: NC[C-](N)C(=O)NCc1ccccc1 | 106.7
- NC[C](N)C(=O)NCC(F)(F)F: NC[C-](N)C(=O)NCC(F)(F)F | 118.4
- N[CH]C(=O)NCOc1ccccc1: N[CH-]C(=O)NCOc1ccccc1 | 119.5
- NC[C](N)C(=O)NCC=O: NC[C-](N)C(=O)NCC=O | 125.6
- N[CH]C(=O)NCc1ccc(Cl)cc1: N[CH-]C(=O)NCc1ccc(Cl)cc1 | 130.1
- NC[C](N)C(=O)NCCl: NC[C-](N)C(=O)NCCl | 137.7
- NCC(N)C(=O)N[CH]C=O: NCC(N)C(=O)N[CH-]C=O | 169.6
- [NH]C(CN)C(=O)NCC(F)(F)F: [NH-]C(CN)C(=O)NCC(F)(F)F | 191.4
- NCCNC(=O)[C](N)C(=O)O: NCCNC(=O)[C-](N)C(=O)O | 205.5
- NCC(=O)[N]Cc1ccco1: NCC(=O)[N-]Cc1ccco1 | 292.4
- NCC(N)C(=O)[N]Cc1ccccc1: NCC(N)C(=O)[N-]Cc1ccccc1 | 300.3
- NCC(=O)[N]Cc1ccc(Cl)cc1: NCC(=O)[N-]Cc1ccc(Cl)cc1 | 307.3
- NCC(N)C(=O)[N]CC(F)(F)F: NCC(N)C(=O)[N-]CC(F)(F)F | 331.2
- NCC(N)C(=O)[N]CC=O: NCC(N)C(=O)[N-]CC=O | 331.8
- NCC(N)C(=O)[N]CCl: NCC(N)C(=O)[N-]CCl | 335.8
- NCC[N]C(=O)C(N)C(=O)O: NCC[N-]C(=O)C(N)C(=O)O | 355.0